Bond lengths and angles of C(#C[C@H]1CS[C@@H]2CNC[C@@H]12)c1cccc2ccccc12, calculated (gas phase, atoms numbered as in the SMILES, hydrogens last)

bond,length (Å)
C1#C2,1.210
C2-C3,1.461
C3-C4,1.548
C4-S5,1.846
S5-C6,1.806
C6-C7,1.517
C7-N8,1.485
N8-C9,1.489
C9-C10,1.517
C1-C11,1.428
C11:C12,1.379
C12:C13,1.408
C13:C14,1.371
C14:C15,1.417
C15:C16,1.417
C16:C17,1.371
C17:C18,1.412
C18:C19,1.372
C19:C20,1.416
C10-C3,1.525
C20:C11,1.431
C10-C6,1.517
C20:C15,1.418
C3-H21,1.091
C4-H22,1.086
C4-H23,1.088
C6-H24,1.093
C7-H25,1.092
C7-H26,1.088
N8-H27,1.008
C9-H28,1.089
C9-H29,1.093
C10-H30,1.095
C12-H31,1.081
C13-H32,1.081
C14-H33,1.082
C16-H34,1.082
C17-H35,1.081
C18-H36,1.081
C19-H37,1.082

angle,value (degrees)
C2-C1-C11,176.4
C1-C2-C3,175.0
C2-C3-C4,111.1
C2-C3-C10,111.7
C4-C3-C10,102.7
C3-C4-S5,107.8
C4-S5-C6,92.5
S5-C6-C7,124.2
S5-C6-C10,104.7
C7-C6-C10,100.4
C6-C7-N8,102.8
C7-N8-C9,109.1
N8-C9-C10,102.3
C9-C10-C3,125.7